**Geometry and vibrations, calculated (gas phase, Å, at the energy minimum)**

CC/C(=C\C1CCC1)C1CC1, C11H18

29
C11H18
C -2.2176 -1.5510 -0.9118
C -0.9360 -1.7323 -0.0984
C -0.5635 -0.4778 0.6502
C 0.2452 0.4696 0.1560
C 0.9392 0.4648 -1.1578
C 0.7041 1.6646 -2.1147
C 2.1894 1.5757 -2.5231
C 2.4481 0.8205 -1.2028
C -1.2083 -0.3484 1.9858
C -0.5502 -0.9882 3.1833
C -0.6458 0.5105 3.0749
H -2.5035 -2.4788 -1.4063
H -2.0797 -0.7831 -1.6725
H -3.0452 -1.2415 -0.2739
H -0.1283 -2.0405 -0.7612
H -1.0752 -2.5394 0.6239
H 0.4107 1.3614 0.7544
H 0.7688 -0.4637 -1.7021
H -0.0578 1.5570 -2.8840
H 0.5082 2.5707 -1.5405
H 2.3218 0.9197 -3.3824
H 2.7292 2.5034 -2.6975
H 2.6946 1.5125 -0.3966
H 3.1633 0.0006 -1.2006
H -2.2887 -0.4349 1.9697
H 0.4228 -1.4286 3.0227
H -1.1732 -1.4925 3.9062
H -1.3411 1.0219 3.7227
H 0.2685 1.0479 2.8762

Frequencies (harmonic, cm-1): 27, 38, 60, 90, 108, 185, 198, 215, 268, 293, 380, 422, 468, 485, 636, 658, 736, 786, 790, 807, 810, 836, 882, 899, 914, 937, 942, 952, 992, 994, 1037, 1048, 1061, 1080, 1084, 1102, 1117, 1134, 1187, 1202, 1203, 1211, 1233, 1253, 1255, 1257, 1271, 1282, 1296, 1322, 1355, 1396, 1411, 1426, 1470, 1482, 1491, 1500, 1505, 1515, 1515, 1518, 1714, 3035, 3042, 3052, 3055, 3065, 3075, 3090, 3112, 3114, 3115, 3116, 3127, 3132, 3135, 3142, 3153, 3230, 3244
Zero-point energy: 692.5 kJ/mol
Entropy at 298.15 K (vibrations below 60 cm^-1 counted as 60): 456.5 J/(mol K)
Rotational constants (GHz): 1.641, 0.617, 0.503

CC/C(=C/CN)C1CC1, C8H15N

24
C8H15N
C -1.1585 2.1559 1.5209
C 0.0306 1.1983 1.4947
C -0.1202 0.1215 0.4534
C -0.1657 -1.1719 0.8020
C -0.3424 -2.3457 -0.1141
N 0.7846 -3.2857 -0.1212
C -0.2728 0.5888 -0.9591
C 0.7518 1.5178 -1.5547
C 0.6421 0.1029 -2.0483
H -2.0813 1.6207 1.7439
H -1.2796 2.6505 0.5577
H -1.0197 2.9269 2.2775
H 0.1584 0.7360 2.4742
H 0.9377 1.7732 1.2911
H -0.0512 -1.4163 1.8556
H -1.2287 -2.9088 0.1837
H -0.5123 -2.0093 -1.1338
H 1.6401 -2.7814 -0.3186
H 0.9046 -3.6846 0.8015
H -1.2926 0.7850 -1.2673
H 1.6128 1.7615 -0.9501
H 0.4074 2.3128 -2.1980
H 1.4293 -0.5787 -1.7620
H 0.2255 -0.0692 -3.0290

Frequencies (harmonic, cm-1): 48, 63, 85, 128, 183, 212, 216, 264, 290, 335, 389, 491, 548, 619, 703, 783, 802, 828, 861, 871, 908, 926, 954, 983, 1056, 1057, 1081, 1083, 1086, 1105, 1126, 1135, 1160, 1205, 1224, 1253, 1288, 1334, 1354, 1378, 1390, 1409, 1433, 1471, 1488, 1501, 1506, 1513, 1515, 1663, 1705, 3028, 3038, 3050, 3077, 3110, 3116, 3118, 3126, 3141, 3143, 3149, 3228, 3242, 3490, 3573
Zero-point energy: 572.1 kJ/mol
Entropy at 298.15 K (vibrations below 60 cm^-1 counted as 60): 424.3 J/(mol K)
Rotational constants (GHz): 2.076, 1.124, 0.807

CC/C(=C\c1ccc(Cl)cc1)C1CC1, C13H15Cl

29
C13H15Cl
C 2.6978 0.2998 -0.2985
C 1.4960 -0.3589 -0.9762
C 0.5392 -0.9964 -0.0040
C -0.6996 -0.5429 0.2520
C -1.3439 0.6694 -0.2767
C -0.6786 1.8902 -0.4271
C -1.3315 3.0110 -0.9255
C -2.6715 2.9185 -1.2733
Cl -3.4907 4.3102 -1.8992
C -3.3683 1.7283 -1.1129
C -2.7024 0.6198 -0.6097
C 1.0672 -2.2246 0.6489
C 1.7407 -2.1276 2.0007
C 0.4372 -2.8577 1.8529
H 3.3709 0.7294 -1.0392
H 3.2578 -0.4249 0.2899
H 2.3809 1.0960 0.3758
H 0.9739 0.3633 -1.6011
H 1.8622 -1.1455 -1.6421
H -1.3347 -1.1482 0.8889
H 0.3562 1.9774 -0.1294
H -0.8111 3.9511 -1.0342
H -4.4138 1.6755 -1.3781
H -3.2426 -0.3092 -0.4822
H 1.5479 -2.9107 -0.0387
H 1.7087 -1.1633 2.4857
H 2.6408 -2.7004 2.1658
H 0.4502 -3.9352 1.9080
H -0.4387 -2.3944 2.2795

Frequencies (harmonic, cm-1): 39, 49, 60, 80, 122, 157, 179, 205, 226, 283, 308, 341, 365, 406, 421, 467, 511, 519, 633, 646, 696, 721, 754, 794, 807, 827, 838, 843, 848, 888, 912, 936, 968, 983, 998, 1034, 1050, 1068, 1083, 1092, 1112, 1121, 1122, 1136, 1195, 1198, 1205, 1232, 1251, 1300, 1306, 1322, 1342, 1379, 1411, 1429, 1432, 1471, 1500, 1503, 1515, 1518, 1529, 1609, 1642, 1698, 3026, 3038, 3098, 3112, 3126, 3138, 3143, 3152, 3157, 3179, 3198, 3210, 3214, 3232, 3246
Zero-point energy: 639.4 kJ/mol
Entropy at 298.15 K (vibrations below 60 cm^-1 counted as 60): 490.3 J/(mol K)
Rotational constants (GHz): 1.589, 0.250, 0.226